# Electron affinities of radicals (computed, isolated molecules, 298.15 K, from a machine-learned potential, ±0.5 kcal/mol)

radical,anion,electron affinity (kcal/mol)
O=C[CH]OC(=O)NCCl,O=C[CH-]OC(=O)NCCl,60.4
O=CCOC(=O)[N]CCl,O=CCOC(=O)[N-]CCl,83.2